# Tautomeric equilibria, calculated (isolated molecules, 298.15 K, ±0.3 kcal/mol)

tautomer A	tautomer B	ΔH (A to B) (kcal/mol)	ΔG (A to B) (kcal/mol)
N=C(CCl)C(=O)O	NC(=CCl)C(=O)O	-1.5	-1.6